Conformers of CC(C)(C)[C@H](NCCO)C(=O)O, computed (isolated molecules, atoms numbered as in the SMILES, hydrogens last, from a machine-learned potential, ±0.004 eV)

conformer: shape | ΔE (eV)
- 1: C1-C2-C5-N6 -178°; C2-C5-N6-C7 154°; C5-N6-C7-C8 -175°; N6-C7-C8-O9 60°; C7-C8-O9-H28 -175°; hydrogen bond O12-H···N6 1.90 Å | 0.000
- 2: C1-C2-C5-N6 54°; C2-C5-N6-C7 171°; C5-N6-C7-C8 -168°; N6-C7-C8-O9 58°; C7-C8-O9-H28 -41°; hydrogen bond O9-H···N6 2.26 Å | 0.021
- 3: C1-C2-C5-N6 176°; C2-C5-N6-C7 169°; C5-N6-C7-C8 -81°; N6-C7-C8-O9 -54°; C7-C8-O9-H28 39°; hydrogen bond O9-H···N6 2.23 Å | 0.027
- 4: C1-C2-C5-N6 59°; C2-C5-N6-C7 154°; C5-N6-C7-C8 -74°; N6-C7-C8-O9 -59°; C7-C8-O9-H28 176°; hydrogen bond O12-H···N6 1.90 Å | 0.031
- 5: C1-C2-C5-N6 174°; C2-C5-N6-C7 168°; C5-N6-C7-C8 180°; N6-C7-C8-O9 -64°; C7-C8-O9-H28 171° | 0.045